**Acidities (computed, gas phase, 298.15 K, ±2 kJ/mol)**

**C=CC1CC(N)CO1**

ion formed,atom,deprotonation enthalpy (kJ/mol)
C=CC1CC([NH-])CO1,N,1622

**O=C(O)CC1=CC1C(F)(F)F**

ion formed,atom,deprotonation enthalpy (kJ/mol)
O=C([O-])CC1=CC1C(F)(F)F,O,1397
O=C(O)[CH-]C1=CC1C(F)(F)F,C,1417

**NCCC(=O)c1cccc(N)c1**

ion formed,atom,deprotonation enthalpy (kJ/mol)
NC[CH-]C(=O)c1cccc(N)c1,C,1500
[NH-]c1cccc(C(=O)CCN)c1,N,1505
[NH-]CCC(=O)c1cccc(N)c1,N,1608

**CC(=O)NCOC(=O)NCF**

ion formed,atom,deprotonation enthalpy (kJ/mol)
CC(=O)NCOC(=O)[N-]CF,N,1447
CC(=O)[N-]COC(=O)NCF,N,1474
[CH2-]C(=O)NCOC(=O)NCF,C,1537